Computed bonds broken and formed (gas phase, 298.15 K, bond dissociation enthalpies in kJ/mol, ±2 kJ/mol)

FC1CCCCC1C1CC1 + O -> OC1CCCCC1F + C1CC1: ΔH 47.2 kJ/mol
  broken: C-C in FC1CCCCC1C1CC1 414.1, O-H in O 496.4
  formed: C-O in OC1CCCCC1F 408.6, C-H in C1CC1 454.7